Computed positions (Å) and forces (eV/Å, ±0.009), a distorted molecule. Atoms in the order of the SMILES, hydrogens last

C=C[C@H](C#CC)N/C=C/c1ccco1

Energy above the relaxed shape: 1.383 eV

atom x y z Fx Fy Fz
C1 0.789 4.242 0.743 -0.132 -2.991 -3.148
C2 0.725 3.119 1.439 0.497 -1.394 -2.979
C3 0.660 1.709 0.839 -2.333 0.905 -0.800
C4 0.616 1.768 -0.662 -0.889 -0.893 -4.603
C5 0.446 1.656 -1.924 1.440 0.650 8.348
C6 0.408 1.620 -3.309 -1.465 0.639 -2.917
N7 -0.608 1.098 1.432 3.647 -1.064 -0.756
C8 -0.798 -0.259 1.197 -2.748 0.822 1.359
C9 0.006 -1.153 0.666 0.072 -1.722 -0.295
C10 -0.349 -2.585 0.591 1.830 1.980 -1.655
C11 0.364 -3.605 -0.010 -2.003 -0.620 1.475
C12 -0.531 -4.738 0.219 1.441 -2.100 -1.245
C13 -1.663 -4.342 0.791 0.156 2.843 0.262
O14 -1.570 -2.907 0.973 -0.721 -2.582 0.649
H15 0.807 4.199 -0.385 -0.135 0.095 1.436
H16 0.924 5.125 1.190 0.261 3.249 1.616
H17 0.788 3.065 2.443 0.071 0.275 3.270
H18 1.490 1.070 1.108 0.175 0.045 0.445
H19 0.134 0.613 -3.657 -0.384 0.505 -0.107
H20 -0.293 2.446 -3.662 0.498 -1.386 0.075
H21 1.333 1.840 -3.803 0.794 0.165 0.068
H22 -1.376 1.694 1.368 -1.381 0.790 -0.222
H23 -1.776 -0.626 1.587 0.803 0.388 -0.312
H24 0.910 -0.880 0.209 1.124 0.225 -0.440
H25 1.342 -3.632 -0.453 -0.008 0.219 0.119
H26 -0.339 -5.811 -0.047 -0.124 1.341 0.276
H27 -2.555 -4.763 1.167 -0.491 -0.383 0.078